**Bond lengths and angles (computed, isolated molecules, atoms numbered as in the SMILES, hydrogens last)**

**CC(=O)CSSCCF**

| bond | length (Å) |
| --- | --- |
| C1-C2 | 1.504 |
| C2=O3 | 1.210 |
| C2-C4 | 1.518 |
| C4-S5 | 1.815 |
| S5-S6 | 2.035 |
| S6-C7 | 1.812 |
| C7-C8 | 1.509 |
| C8-F9 | 1.388 |
| C1-H10 | 1.090 |
| C1-H11 | 1.085 |
| C1-H12 | 1.090 |
| C4-H13 | 1.087 |
| C4-H14 | 1.093 |
| C7-H15 | 1.090 |
| C7-H16 | 1.088 |
| C8-H17 | 1.089 |
| C8-H18 | 1.088 |

| angle | value (degrees) |
| --- | --- |
| C1-C2-O3 | 122.6 |
| C1-C2-C4 | 117.9 |
| O3-C2-C4 | 119.5 |
| C2-C4-S5 | 113.8 |
| C4-S5-S6 | 101.9 |
| S5-S6-C7 | 102.5 |
| S6-C7-C8 | 111.0 |
| C7-C8-F9 | 109.1 |

**CC(=O)CSSCCl**

| bond | length (Å) |
| --- | --- |
| C1-C2 | 1.504 |
| C2=O3 | 1.212 |
| C2-C4 | 1.512 |
| C4-S5 | 1.822 |
| S5-S6 | 2.026 |
| S6-C7 | 1.801 |
| C7-Cl8 | 1.776 |
| C1-H9 | 1.091 |
| C1-H10 | 1.085 |
| C1-H11 | 1.090 |
| C4-H12 | 1.091 |
| C4-H13 | 1.086 |
| C7-H14 | 1.088 |
| C7-H15 | 1.083 |

| angle | value (degrees) |
| --- | --- |
| C1-C2-O3 | 122.7 |
| C1-C2-C4 | 116.9 |
| O3-C2-C4 | 120.4 |
| C2-C4-S5 | 110.1 |
| C4-S5-S6 | 103.5 |
| S5-S6-C7 | 104.5 |
| S6-C7-Cl8 | 114.3 |

**CC(=O)CSSCc1ccc(C#N)cc1**

| bond | length (Å) |
| --- | --- |
| C1-C2 | 1.504 |
| C2=O3 | 1.210 |
| C2-C4 | 1.517 |
| C4-S5 | 1.821 |
| S5-S6 | 2.030 |
| S6-C7 | 1.828 |
| C7-C8 | 1.495 |
| C8:C9 | 1.394 |
| C9:C10 | 1.388 |
| C10:C11 | 1.395 |
| C11-C12 | 1.434 |
| C12#N13 | 1.158 |
| C11:C14 | 1.397 |
| C14:C15 | 1.385 |
| C15:C8 | 1.396 |
| C1-H16 | 1.090 |
| C1-H17 | 1.089 |
| C1-H18 | 1.085 |
| C4-H19 | 1.093 |
| C4-H20 | 1.087 |
| C7-H21 | 1.088 |
| C7-H22 | 1.091 |
| C9-H23 | 1.081 |
| C10-H24 | 1.080 |
| C14-H25 | 1.080 |
| C15-H26 | 1.081 |

| angle | value (degrees) |
| --- | --- |
| C1-C2-O3 | 122.3 |
| C1-C2-C4 | 117.9 |
| O3-C2-C4 | 119.8 |
| C2-C4-S5 | 113.1 |
| C4-S5-S6 | 103.7 |
| S5-S6-C7 | 103.6 |
| S6-C7-C8 | 112.7 |
| C7-C8-C9 | 120.0 |
| C7-C8-C15 | 120.6 |
| C9-C8-C15 | 119.3 |
| C8-C9-C10 | 120.6 |
| C9-C10-C11 | 119.5 |
| C10-C11-C12 | 119.7 |
| C10-C11-C14 | 120.2 |